# Acidities (computed, isolated molecules, 298.15 K, from a machine-learned potential, ±0.6 kcal/mol)

## O=C(CS)c1cccc(Br)c1

ion formed: atom; deprotonation enthalpy (kcal/mol)
- O=C(C[S-])c1cccc(Br)c1: S; 337.5
- O=C([CH-]S)c1cccc(Br)c1: C; 344.0

## O=C(CS)c1cccc(C2CC2)c1

- O=C(C[S-])c1cccc(C2CC2)c1: S; 340.8
- O=C([CH-]S)c1cccc(C2CC2)c1: C; 349.7

## O=C(CS)c1cccc(Cc2ccccc2)c1

- O=C(C[S-])c1cccc(Cc2ccccc2)c1: S; 338.9
- O=C([CH-]S)c1cccc(Cc2ccccc2)c1: C; 348.3